**Geometry (calculated, isolated molecules, Å, at the energy minimum)**

44
C16H20N6OS
C -0.3728 0.8373 -1.3399
H 3.7183 0.1395 0.0345
C -1.7500 1.5750 0.6408
C 1.4635 0.6299 -2.3997
H 3.2277 -3.6994 -2.2879
C -3.0926 2.1939 1.0293
O -1.5882 0.3113 1.2645
H 4.1002 -1.5398 0.4517
N 0.4904 -3.9904 0.3859
C 0.9153 -5.0710 -0.2610
N 3.3754 1.0320 -4.0855
H -2.4682 0.5510 -1.0656
C 1.9876 -2.7097 -0.8285
H -0.0026 -0.7501 0.0178
C 1.4816 -0.3495 -1.4344
H -3.8056 0.1736 2.7427
H -3.8782 1.6176 0.5307
H -1.3880 4.4758 0.0219
H -1.6747 -0.7097 2.9936
H -1.9584 2.2001 -1.4163
C -1.8040 0.3239 2.6885
C -0.4191 3.9816 -0.0098
H 2.2134 -5.9461 -1.7432
H 0.3408 4.6947 0.3016
H 3.2489 -1.3666 -1.8811
H -4.3202 2.4702 2.7891
C -3.3117 2.1472 2.5371
N -3.0893 0.8075 3.0744
C 2.4986 0.8772 -3.3432
C 3.2950 -0.8482 0.2058
N 0.2976 -0.2030 -0.7764
C 2.4596 -3.8168 -1.5369
N 1.0350 -2.8097 0.0999
C 2.5462 -1.3233 -1.0472
H -3.1472 3.2178 0.6562
S -0.3269 2.6261 1.1768
H -0.1919 3.6383 -1.0164
C 1.9053 -5.0409 -1.2412
C -1.7011 1.3015 -0.8595
N 0.3007 1.3707 -2.3340
H 0.4308 -5.9935 0.0255
H -2.6123 2.8216 3.0325
H -1.0407 0.9492 3.1551
H 2.6118 -0.7968 1.0517
SMILES: CS[C@]1(Cc2nc(C#N)c([C@@H](C)c3cccnn3)[nH]2)CCNCO1

32
C13H16O2S
O 2.6793 -0.9031 3.5262
H -1.5652 1.8246 -0.0219
H -1.2532 -2.1098 -3.8109
H -2.5694 -1.5556 -2.6789
H 2.4163 0.4079 5.1138
C 1.1732 -0.2303 0.3136
S -2.4778 1.4092 -2.4767
C -0.6408 -1.9819 -1.6766
C 1.7716 -0.4184 2.6410
O -2.9039 2.5728 -1.6643
C -0.9464 0.9895 -0.3407
H -1.1132 -2.0573 -0.7092
C 2.4293 -0.6615 4.8976
H -0.9526 1.2355 -4.3165
H 1.4832 -1.1065 5.2094
H -1.0982 1.3257 2.2690
C 0.6356 0.3052 2.9923
H 1.4089 -0.4249 -0.7215
C 0.0118 0.4853 0.6435
C -1.1803 0.5463 -1.5835
H 2.9391 -1.2170 1.0413
C 2.0396 -0.6740 1.2939
H 0.2845 -0.3975 -2.8974
H 0.2110 -2.6286 -1.8241
C -0.2213 0.7550 1.9920
C -1.5117 -1.6747 -2.8579
H 0.4115 0.5309 4.0230
H 3.2452 -1.1302 5.4368
H -0.6602 2.6937 -3.3045
C -1.4102 2.0601 -3.7732
C -0.5922 -0.6126 -2.2974
H -2.0433 2.6419 -4.4383
SMILES: COc1ccc(/C=C(\C2CC2)[S@](C)=O)cc1

20
C5H11N3O
C 0.0619 0.0458 -0.1846
C -1.9626 -0.3286 1.7663
C -0.7105 0.4807 1.9638
N 0.2150 0.6667 1.1137
H -1.7041 -1.2828 1.2916
O 0.5767 -0.8154 -2.7340
H 2.4068 0.6583 -3.9415
H 3.1584 1.1889 -2.4206
N 1.2036 0.4342 -0.9769
H 0.0251 -1.0450 -0.1098
H -2.6051 0.2030 1.0598
H -0.8593 0.3675 -0.6792
H -3.5825 -0.8792 2.8827
N -2.6769 -0.4569 3.0300
H -0.6044 0.9579 2.9356
H -2.1722 -1.0654 3.6607
C 1.3864 -0.0571 -2.2226
H 3.3230 -0.4872 -2.9707
C 2.6517 0.3684 -2.9237
H 1.8691 1.0459 -0.5407
SMILES: CC(=O)NC/N=C\CN